Electron affinities of radicals (calculated, gas phase, 298.15 K, ±0.02 eV)

radical: anion | electron affinity (eV)
C=CS(=O)(=O)[CH]CF: C=CS(=O)(=O)[CH-]CF | 2.763
C=CS(=O)(=O)[CH]CS: C=CS(=O)(=O)[CH-]CS | 2.489
C=CS(=O)(=O)CC[S]: C=CS(=O)(=O)CC[S-] | 2.690
C=C(C)C[CH]S(C)=O: C=C(C)C[CH-]S(C)=O | 1.674
[CH2]S(=O)CCC(=C)C: C=C(C)CCS([CH2-])=O | 1.803